Calculated enthalpies of isomers (gas phase, 298.15 K, ±2 kJ/mol)

**C10H14F4N2O2S2**

isomer	enthalpy above the lowest of these (kJ/mol)
CN(C)[C@H]1C[C@H]2SCS[C@]2([N+](=O)[O-])[C@@H](F)[C@@H]1C(F)(F)F	0
CN(C)[C@H]1C[C@H]2SCS[C@@]2([N+](=O)[O-])[C@H](F)[C@H]1C(F)(F)F	4
CN(C)[C@H]1C[C@H]2SCS[C@@]2([N+](=O)[O-])[C@@H](F)[C@H]1C(F)(F)F	10
CN(C)[C@H]1C[C@H]2SCS[C@]2([N+](=O)[O-])[C@@H](F)[C@H]1C(F)(F)F	45

**C10H11NS2**

isomer	enthalpy above the lowest of these (kJ/mol)
CSc1cc2cccc(SC)c2[nH]1	0
CCSSCc1ccc(C#N)cc1	4
CSc1ccc2c(SC)c[nH]c2c1	8
N#CCCSSCc1ccccc1	10
Cc1ccc(CSSCC#N)cc1	15
CNCSc1cccc2ccsc12	23
CSCSCc1ccc(C#N)cc1	36
CN(C)c1ccc(-c2cccs2)s1	84
C=C[C@H](S)S/C=C/c1ccncc1	149
c1cc(SC[C@H]2CS2)c2c(n1)CC2	177

**C9H8BrFOS**

isomer	enthalpy above the lowest of these (kJ/mol)
O=C(CBr)SCc1ccc(F)cc1	0
Fc1ccc(CC(=S)OCBr)cc1	53
Fc1ccc(COC(=S)CBr)cc1	54